## Tautomers (calculated, isolated molecules, 298.15 K, ±0.4 kcal/mol)

{"tautomer_a": "C#CCC=C(O)C=[N+]=[N-]", "tautomer_b": "C#CCCC(=O)C=[N+]=[N-]", "delta_h_a_to_b_kcal_per_mol": -15.1, "delta_g_a_to_b_kcal_per_mol": -15.2, "b_at_equilibrium": ">99"}
{"tautomer_a": "C=CC=C(O)C=[N+]=[N-]", "tautomer_b": "C=CCC(=O)C=[N+]=[N-]", "delta_h_a_to_b_kcal_per_mol": -10.0, "delta_g_a_to_b_kcal_per_mol": -9.6, "b_at_equilibrium": ">99"}
{"tautomer_a": "CC=CC(=O)C=[N+]=[N-]", "tautomer_b": "C=CCC(=O)C=[N+]=[N-]", "delta_h_a_to_b_kcal_per_mol": 4.1, "delta_g_a_to_b_kcal_per_mol": 4.7, "b_at_equilibrium": "<1"}
{"tautomer_a": "C=CCC=C(O)C=[N+]=[N-]", "tautomer_b": "C=CCCC(=O)C=[N+]=[N-]", "delta_h_a_to_b_kcal_per_mol": -14.3, "delta_g_a_to_b_kcal_per_mol": -14.5, "b_at_equilibrium": ">99"}
{"tautomer_a": "CC#CC=C(O)C=[N+]=[N-]", "tautomer_b": "CC#CCC(=O)C=[N+]=[N-]", "delta_h_a_to_b_kcal_per_mol": -8.6, "delta_g_a_to_b_kcal_per_mol": -8.8, "b_at_equilibrium": ">99"}
{"tautomer_a": "C=C(O)C=C(O)C=[N+]=[N-]", "tautomer_b": "CC(=O)CC(=O)C=[N+]=[N-]", "delta_h_a_to_b_kcal_per_mol": -19.7, "delta_g_a_to_b_kcal_per_mol": -20.7, "b_at_equilibrium": ">99"}
{"tautomer_a": "C=C(O)CC(=O)C=[N+]=[N-]", "tautomer_b": "CC(=O)CC(=O)C=[N+]=[N-]", "delta_h_a_to_b_kcal_per_mol": -11.2, "delta_g_a_to_b_kcal_per_mol": -12.6, "b_at_equilibrium": ">99"}
{"tautomer_a": "CC(O)=CC(=O)C=[N+]=[N-]", "tautomer_b": "CC(=O)CC(=O)C=[N+]=[N-]", "delta_h_a_to_b_kcal_per_mol": 3.6, "delta_g_a_to_b_kcal_per_mol": 2.3, "b_at_equilibrium": 2}
{"tautomer_a": "CC(=O)C=C(O)C=[N+]=[N-]", "tautomer_b": "CC(=O)CC(=O)C=[N+]=[N-]", "delta_h_a_to_b_kcal_per_mol": 0.6, "delta_g_a_to_b_kcal_per_mol": -0.3, "b_at_equilibrium": 61}
{"tautomer_a": "CC(=O)C=CC(O)=C[NH+]=[N-]", "tautomer_b": "CC(=O)CCC(=O)C=[N+]=[N-]", "delta_h_a_to_b_kcal_per_mol": -43.7, "delta_g_a_to_b_kcal_per_mol": -44.7, "b_at_equilibrium": ">99"}
{"tautomer_a": "C=C(O)CC=C(O)C=[N+]=[N-]", "tautomer_b": "CC(=O)CCC(=O)C=[N+]=[N-]", "delta_h_a_to_b_kcal_per_mol": -27.3, "delta_g_a_to_b_kcal_per_mol": -28.2, "b_at_equilibrium": ">99"}
{"tautomer_a": "CC(=O)CC=C(O)C=[N+]=[N-]", "tautomer_b": "CC(=O)CCC(=O)C=[N+]=[N-]", "delta_h_a_to_b_kcal_per_mol": -14.8, "delta_g_a_to_b_kcal_per_mol": -15.4, "b_at_equilibrium": ">99"}
{"tautomer_a": "CC(O)=CC=C(O)C=[N+]=[N-]", "tautomer_b": "CC(=O)CCC(=O)C=[N+]=[N-]", "delta_h_a_to_b_kcal_per_mol": -21.8, "delta_g_a_to_b_kcal_per_mol": -22.3, "b_at_equilibrium": ">99"}
{"tautomer_a": "CC(=O)OC=C(O)C=[N+]=[N-]", "tautomer_b": "CC(=O)OCC(=O)C=[N+]=[N-]", "delta_h_a_to_b_kcal_per_mol": -13.7, "delta_g_a_to_b_kcal_per_mol": -13.0, "b_at_equilibrium": ">99"}
{"tautomer_a": "C=C(O)OC=C(O)C=[N+]=[N-]", "tautomer_b": "CC(=O)OCC(=O)C=[N+]=[N-]", "delta_h_a_to_b_kcal_per_mol": -39.3, "delta_g_a_to_b_kcal_per_mol": -39.2, "b_at_equilibrium": ">99"}
{"tautomer_a": "C=C(O)OCC(=O)C=[N+]=[N-]", "tautomer_b": "CC(=O)OCC(=O)C=[N+]=[N-]", "delta_h_a_to_b_kcal_per_mol": -26.3, "delta_g_a_to_b_kcal_per_mol": -27.2, "b_at_equilibrium": ">99"}
{"tautomer_a": "CC(C)(C)C=C(O)C=[N+]=[N-]", "tautomer_b": "CC(C)(C)CC(=O)C=[N+]=[N-]", "delta_h_a_to_b_kcal_per_mol": -18.3, "delta_g_a_to_b_kcal_per_mol": -17.9, "b_at_equilibrium": ">99"}
{"tautomer_a": "CC(C)C=C(O)C=[N+]=[N-]", "tautomer_b": "CC(C)CC(=O)C=[N+]=[N-]", "delta_h_a_to_b_kcal_per_mol": -16.4, "delta_g_a_to_b_kcal_per_mol": -16.2, "b_at_equilibrium": ">99"}
{"tautomer_a": "CC=C(O)C=[N+]=[N-]", "tautomer_b": "CCC(=O)C=[N+]=[N-]", "delta_h_a_to_b_kcal_per_mol": -16.9, "delta_g_a_to_b_kcal_per_mol": -16.4, "b_at_equilibrium": ">99"}
{"tautomer_a": "CCC=C(O)C=[N+]=[N-]", "tautomer_b": "CCCC(=O)C=[N+]=[N-]", "delta_h_a_to_b_kcal_per_mol": -15.9, "delta_g_a_to_b_kcal_per_mol": -15.7, "b_at_equilibrium": ">99"}
{"tautomer_a": "CN(C)C=C(O)C=[N+]=[N-]", "tautomer_b": "CN(C)CC(=O)C=[N+]=[N-]", "delta_h_a_to_b_kcal_per_mol": -12.6, "delta_g_a_to_b_kcal_per_mol": -12.5, "b_at_equilibrium": ">99"}